**Bond dissociation enthalpy by substituent (calculated, gas phase, 298.15 K, ±0.5 kcal/mol)**

{"substituent": "amino", "molecule": "CS(=O)(=O)OCC(O)CN", "product": "CS(=O)(=O)OC[C](O)CN + [H]", "bond_dissociation_enthalpy_kcal_per_mol": 93.3}
{"substituent": "ethyl", "molecule": "CCCC(O)COS(C)(=O)=O", "product": "CCC[C](O)COS(C)(=O)=O + [H]", "bond_dissociation_enthalpy_kcal_per_mol": 91.2}
{"substituent": "ethynyl", "molecule": "C#CCC(O)COS(C)(=O)=O", "product": "C#CC[C](O)COS(C)(=O)=O + [H]", "bond_dissociation_enthalpy_kcal_per_mol": 92.7}
{"substituent": "methoxy", "molecule": "COCC(O)COS(C)(=O)=O", "product": "COC[C](O)COS(C)(=O)=O + [H]", "bond_dissociation_enthalpy_kcal_per_mol": 93.7}
{"substituent": "H", "molecule": "CC(O)COS(C)(=O)=O", "product": "C[C](O)COS(C)(=O)=O + [H]", "bond_dissociation_enthalpy_kcal_per_mol": 91.7}
{"substituent": "acetyl", "molecule": "CC(=O)CC(O)COS(C)(=O)=O", "product": "CC(=O)C[C](O)COS(C)(=O)=O + [H]", "bond_dissociation_enthalpy_kcal_per_mol": 92.8}
{"substituent": "chloro", "molecule": "CS(=O)(=O)OCC(O)CCl", "product": "CS(=O)(=O)OC[C](O)CCl + [H]", "bond_dissociation_enthalpy_kcal_per_mol": 94.0}
{"substituent": "tert-butyl", "molecule": "CC(C)(C)CC(O)COS(C)(=O)=O", "product": "CC(C)(C)C[C](O)COS(C)(=O)=O + [H]", "bond_dissociation_enthalpy_kcal_per_mol": 89.3}